Conformers (computed, gas phase, atoms numbered as in the SMILES, hydrogens last, machine-learned potential, ±0.004 eV):

**CN[C@@H](C(F)(F)F)[C@](C)(C[C@@H](O)C(F)(F)F)n1nccn1**

| conformer | shape | energy above the lowest (eV) |
| --- | --- | --- |
| 1 | C1-N2-C3-C4 96°; N2-C3-C4-F5 53°; N2-C3-C8-C9 57°; C3-C8-C10-C11 158°; C8-C10-C11-O12 58°; hydrogen bond O12-H···N18 1.94 Å | 0.000 |
| 2 | C1-N2-C3-C4 79°; N2-C3-C4-F5 -23°; N2-C3-C8-C9 177°; C3-C8-C10-C11 -85°; C8-C10-C11-O12 80°; hydrogen bond N2-H···N18 2.25 Å; hydrogen bond O12-H···N2 1.76 Å | 0.066 |
| 3 | C1-N2-C3-C4 93°; N2-C3-C4-F5 58°; N2-C3-C8-C9 -60°; C3-C8-C10-C11 -165°; C8-C10-C11-O12 82° | 0.143 |
| 4 | C1-N2-C3-C4 65°; N2-C3-C4-F5 50°; N2-C3-C8-C9 162°; C3-C8-C10-C11 166°; C8-C10-C11-O12 61° | 0.170 |
| 5 | C1-N2-C3-C4 118°; N2-C3-C4-F5 174°; N2-C3-C8-C9 51°; C3-C8-C10-C11 64°; C8-C10-C11-O12 76° | 0.191 |

**CS(=O)(=O)COC(=O)[C@@H](O)C1CC1**

| conformer | shape | energy above the lowest (eV) |
| --- | --- | --- |
| 1 | C1-S2-C5-O6 67°; S2-C5-O6-C7 -97°; C5-O6-C7-O8 -4°; O6-C7-C9-O10 171°; C7-C9-O10-H20 9°; hydrogen bond O10-H···O8 2.08 Å | 0.000 |
| 2 | C1-S2-C5-O6 -63°; S2-C5-O6-C7 -98°; C5-O6-C7-O8 -9°; O6-C7-C9-O10 174°; C7-C9-O10-H20 6°; hydrogen bond O10-H···O8 2.06 Å | 0.048 |
| 3 | C1-S2-C5-O6 -60°; S2-C5-O6-C7 -166°; C5-O6-C7-O8 -4°; O6-C7-C9-O10 169°; C7-C9-O10-H20 12°; hydrogen bond O10-H···O8 2.09 Å | 0.079 |
| 4 | C1-S2-C5-O6 63°; S2-C5-O6-C7 103°; C5-O6-C7-O8 8°; O6-C7-C9-O10 -178°; C7-C9-O10-H20 -10°; hydrogen bond O10-H···O8 2.09 Å | 0.096 |

**O=C(O)/C=N\C(=O)Cc1ccc(F)cc1**

| conformer | shape | energy above the lowest (eV) |
| --- | --- | --- |
| 1 | O1-C2-O3-H16 1°; O1-C2-C4-N5 -12°; C4-N5-C6-O7 -87°; N5-C6-C8-C9 -23°; C6-C8-C9-C10 -94° | 0.000 |
| 2 | O1-C2-O3-H16 -1°; O1-C2-C4-N5 11°; C4-N5-C6-O7 87°; N5-C6-C8-C9 28°; C6-C8-C9-C10 94° | 0.000 |
| 3 | O1-C2-O3-H16 -2°; O1-C2-C4-N5 16°; C4-N5-C6-O7 87°; N5-C6-C8-C9 171°; C6-C8-C9-C10 91° | 0.024 |
| 4 | O1-C2-O3-H16 -180°; O1-C2-C4-N5 143°; C4-N5-C6-O7 73°; N5-C6-C8-C9 70°; C6-C8-C9-C10 73°; hydrogen bond O3-H···O7 1.90 Å | 0.066 |
| 5 | O1-C2-O3-H16 180°; O1-C2-C4-N5 143°; C4-N5-C6-O7 72°; N5-C6-C8-C9 66°; C6-C8-C9-C10 72°; hydrogen bond O3-H···O7 1.90 Å | 0.066 |

**O=C[C@@H]1C[C@@H](C(F)F)C[C@@H](CO)N(C(F)F)C1**

| conformer | shape | energy above the lowest (eV) |
| --- | --- | --- |
| 1 | O1-C2-C3-C4 120°; C4-C5-C6-F7 -54°; C9-C10-C11-O12 -164°; C10-C11-O12-H29 -45°; C10-N13-C14-F15 -49° | 0.000 |
| 2 | O1-C2-C3-C4 120°; C4-C5-C6-F7 -61°; C9-C10-C11-O12 -168°; C10-C11-O12-H29 56°; C10-N13-C14-F15 -78° | 0.038 |
| 3 | O1-C2-C3-C4 -9°; C4-C5-C6-F7 -57°; C9-C10-C11-O12 -166°; C10-C11-O12-H29 -60°; C10-N13-C14-F15 92° | 0.039 |
| 4 | O1-C2-C3-C4 124°; C4-C5-C6-F7 -172°; C9-C10-C11-O12 59°; C10-C11-O12-H29 174°; C10-N13-C14-F15 85° | 0.041 |
| 5 | O1-C2-C3-C4 2°; C4-C5-C6-F7 -171°; C9-C10-C11-O12 61°; C10-C11-O12-H29 75°; C10-N13-C14-F15 -43° | 0.075 |

**O=C[C@@H]1C[C@H](C(F)F)C[C@@H](CO)N(C(F)F)C1**

| conformer | shape | energy above the lowest (eV) |
| --- | --- | --- |
| 1 | O1-C2-C3-C4 130°; C4-C5-C6-F7 57°; C9-C10-C11-O12 -48°; C10-C11-O12-H29 -167°; C10-N13-C14-F15 -63° | 0.000 |
| 2 | O1-C2-C3-C4 127°; C4-C5-C6-F7 58°; C9-C10-C11-O12 -55°; C10-C11-O12-H29 -170°; C10-N13-C14-F15 160° | 0.060 |
| 3 | O1-C2-C3-C4 124°; C4-C5-C6-F7 60°; C9-C10-C11-O12 -164°; C10-C11-O12-H29 -50°; C10-N13-C14-F15 -156° | 0.068 |
| 4 | O1-C2-C3-C4 148°; C4-C5-C6-F7 170°; C9-C10-C11-O12 -56°; C10-C11-O12-H29 76°; C10-N13-C14-F15 -45° | 0.079 |
| 5 | O1-C2-C3-C4 -1°; C4-C5-C6-F7 -63°; C9-C10-C11-O12 58°; C10-C11-O12-H29 -174°; C10-N13-C14-F15 -81° | 0.105 |

**O=C[C@@H]1C[C@H](C(F)F)C[C@H](CO)N(C(F)F)C1**

| conformer | shape | energy above the lowest (eV) |
| --- | --- | --- |
| 1 | O1-C2-C3-C4 122°; C4-C5-C6-F7 176°; C9-C10-C11-O12 167°; C10-C11-O12-H29 74°; C10-N13-C14-F15 152° | 0.000 |
| 2 | O1-C2-C3-C4 128°; C4-C5-C6-F7 175°; C9-C10-C11-O12 53°; C10-C11-O12-H29 80°; C10-N13-C14-F15 -72° | 0.165 |
| 3 | O1-C2-C3-C4 122°; C4-C5-C6-F7 58°; C9-C10-C11-O12 175°; C10-C11-O12-H29 -180°; C10-N13-C14-F15 45° | 0.191 |
| 4 | O1-C2-C3-C4 125°; C4-C5-C6-F7 176°; C9-C10-C11-O12 -68°; C10-C11-O12-H29 177°; C10-N13-C14-F15 44° | 0.192 |
| 5 | O1-C2-C3-C4 125°; C4-C5-C6-F7 52°; C9-C10-C11-O12 64°; C10-C11-O12-H29 81°; C10-N13-C14-F15 -52° | 0.215 |